Calculated conformers of CN(C)NC(N)=O (isolated molecules, atoms numbered as in the SMILES, hydrogens last, from a machine-learned potential, ±0.4 kJ/mol)

{"conformer": "1", "shape": "C1-N2-N4-C5 148°; N2-N4-C5-N6 -17°; N4-C5-N6-H15 -12°", "energy_above_the_lowest_kj_per_mol": 0.00}
{"conformer": "2", "shape": "C1-N2-N4-C5 71°; N2-N4-C5-N6 170°; N4-C5-N6-H15 31°", "energy_above_the_lowest_kj_per_mol": 16.95}
{"conformer": "3", "shape": "C1-N2-N4-C5 -158°; N2-N4-C5-N6 -170°; N4-C5-N6-H15 -167°", "energy_above_the_lowest_kj_per_mol": 22.29}
{"conformer": "4", "shape": "C1-N2-N4-C5 50°; N2-N4-C5-N6 24°; N4-C5-N6-H15 28°", "energy_above_the_lowest_kj_per_mol": 25.88}